Reaction enthalpies from bond strengths, computed (gas phase, 298.15 K, bond dissociation enthalpies in kJ/mol, ±2 kJ/mol):

Nc1ccc(CCF)cc1 + OO → OCCF + Nc1ccc(O)cc1: ΔH -215 kJ/mol
  broken: C-C in Nc1ccc(CCF)cc1 437, O-O in OO 210
  formed: C-O in OCCF 400, C-O in Nc1ccc(O)cc1 462

Nc1ccc(CCO)cc1 + Cl → Nc1ccc(CCl)cc1 + CO: ΔH 43 kJ/mol
  broken: C-C in Nc1ccc(CCO)cc1 313, Cl-H in Cl 431
  formed: C-Cl in Nc1ccc(CCl)cc1 299, C-H in CO 402